Electron affinities of radicals (calculated, gas phase, 298.15 K, ±2 kJ/mol)

radical: anion; electron affinity (kJ/mol)
Nc1cnn(C=N[O])n1: Nc1cnn(C=N[O-])n1; 192.0
Nc1cnc(C[O])nn1: Nc1cnc(C[O-])nn1; 205.6
[NH]c1cncnc1S: [NH-]c1cncnc1S; 232.5
[NH]c1cnn(C=NO)n1: [NH-]c1cnn(C=NO)n1; 245.7
[NH]c1cnc(CO)nn1: [NH-]c1cnc(CO)nn1; 276.4
Nc1cncnc1[S]: Nc1cncnc1[S-]; 283.6
[NH]c1cnncn1: [NH-]c1cnncn1; 300.2